## Computed conformers (isolated molecules, atoms numbered as in the SMILES, hydrogens last, machine-learned potential, ±0.1 kcal/mol)

### CP(C)[C@@H]1CC[C@H]1C#N

conformer	shape	relative energy (kcal/mol)
1	C1-P2-C4-C5 -178°	0.00
2	C1-P2-C4-C5 67°	0.48
3	C1-P2-C4-C5 -80°	0.83
4	C1-P2-C4-C5 163°	1.64
5	C1-P2-C4-C5 39°	2.03

### CCC#CCSC

conformer	shape	relative energy (kcal/mol)
1	C4-C5-S6-C7 -60°	0.00
2	C4-C5-S6-C7 -60°	0.07
3	C4-C5-S6-C7 61°	0.10
4	C4-C5-S6-C7 -60°	0.10
5	C4-C5-S6-C7 180°	1.20

### COC(CCN)OC

conformer	shape	relative energy (kcal/mol)
1	C1-O2-C3-C4 169°; O2-C3-C4-C5 -70°; C3-C4-C5-N6 -63°; C4-C5-N6-H17 173°; O2-C3-O7-C8 -62°	0.00
2	C1-O2-C3-C4 -59°; O2-C3-C4-C5 -170°; C3-C4-C5-N6 -82°; C4-C5-N6-H17 59°; O2-C3-O7-C8 62°; hydrogen bond N6-H···O7 2.23 Å	0.16
3	C1-O2-C3-C4 61°; O2-C3-C4-C5 50°; C3-C4-C5-N6 60°; C4-C5-N6-H17 53°; O2-C3-O7-C8 -63°	0.34
4	C1-O2-C3-C4 171°; O2-C3-C4-C5 -67°; C3-C4-C5-N6 77°; C4-C5-N6-H17 -46°; O2-C3-O7-C8 -64°; hydrogen bond N6-H···O2 2.25 Å	0.36
5	C1-O2-C3-C4 58°; O2-C3-C4-C5 166°; C3-C4-C5-N6 -178°; C4-C5-N6-H17 -61°; O2-C3-O7-C8 -63°	0.57

### COC(=O)[C@@H]1COC(=O)[C@H]1F

conformer	shape	relative energy (kcal/mol)
1	C1-O2-C3-O4 0°; O2-C3-C5-C6 -118°	0.00
2	C1-O2-C3-O4 0°; O2-C3-C5-C6 166°	1.08
3	C1-O2-C3-O4 0°; O2-C3-C5-C6 168°	1.09
4	C1-O2-C3-O4 -1°; O2-C3-C5-C6 -72°	1.09
5	C1-O2-C3-O4 0°; O2-C3-C5-C6 78°	1.17

### Nc1ccc([C@@H](Cl)Cc2ccccc2)cc1

conformer	shape	relative energy (kcal/mol)
1	H17-N1-C2-C3 -156°; C4-C5-C6-Cl7 130°; C5-C6-C8-C9 64°; C6-C8-C9-C10 89°	0.00
2	H17-N1-C2-C3 -156°; C4-C5-C6-Cl7 130°; C5-C6-C8-C9 61°; C6-C8-C9-C10 -94°	0.03
3	H17-N1-C2-C3 157°; C4-C5-C6-Cl7 132°; C5-C6-C8-C9 62°; C6-C8-C9-C10 83°	0.12
4	H17-N1-C2-C3 -156°; C4-C5-C6-Cl7 140°; C5-C6-C8-C9 -59°; C6-C8-C9-C10 89°	1.00
5	H17-N1-C2-C3 157°; C4-C5-C6-Cl7 143°; C5-C6-C8-C9 -55°; C6-C8-C9-C10 -89°	1.11

### CCc1cnc2cc(SC)c3cccc(C(C)(C)C)c3c2n1

conformer	shape	relative energy (kcal/mol)
1	C1-C2-C3-C4 101°; C7-C8-S9-C10 -2°; C14-C15-C16-C17 18°	0.00
2	C1-C2-C3-C4 108°; C7-C8-S9-C10 -111°; C14-C15-C16-C17 98°	1.28
3	C1-C2-C3-C4 -92°; C7-C8-S9-C10 -106°; C14-C15-C16-C17 -115°	2.21
4	C1-C2-C3-C4 1°; C7-C8-S9-C10 112°; C14-C15-C16-C17 19°	2.59